Bonds broken and formed, calculated (gas phase, 298.15 K, bond dissociation enthalpies in kJ/mol, machine-learned potential, ±1.9 kJ/mol)

CSc1ccc(O)o1 + [H][H] → O + CSc1ccco1: ΔH -70.5 kJ/mol
  broken: O-C in CSc1ccc(O)o1 488.8, H-H in [H][H] 435.4
  formed: O-H in O 496.4, C-H in CSc1ccco1 498.3